# Calculated tautomers (gas phase, 298.15 K, ±0.02 eV)

{"tautomer_a": "CS(=O)(=O)CNC(=O)CC(N)=O", "tautomer_b": "CS(=O)(=O)CNC(O)=CC(=N)O", "delta_h_a_to_b_ev": 0.959, "delta_g_a_to_b_ev": 1.005}
{"tautomer_a": "CS(=O)(=O)CNC(=O)CC(N)=O", "tautomer_b": "CS(=O)(=O)CN=C(O)CC(N)=O", "delta_h_a_to_b_ev": 0.536, "delta_g_a_to_b_ev": 0.552}
{"tautomer_a": "CS(=O)(=O)CNC(=O)CC(N)=O", "tautomer_b": "CS(=O)(=O)CNC(=O)C=C(N)O", "delta_h_a_to_b_ev": 0.280, "delta_g_a_to_b_ev": 0.313}
{"tautomer_a": "CS(=O)(=O)CNC(=O)CC(N)=O", "tautomer_b": "CS(=O)(=O)CN=C(O)C=C(N)O", "delta_h_a_to_b_ev": 0.792, "delta_g_a_to_b_ev": 0.857}